**Enthalpies of isomers (computed, gas phase, 298.15 K)**

**C14H27N (±1 kJ/mol)**

isomer                             relative enthalpy (kJ/mol)
C=C[C@@]1(CN)CCCC[C@@H]1C(C)(C)CC  0.0
C=C[C@@]1(CN)CCCC[C@H]1C(C)(C)CC   6.4

**C11H13N7O3S (±4 kJ/mol)**

isomer                                            relative enthalpy (kJ/mol)
NS(=O)(=O)[C@@H](Nc1ncn[nH]1)c1ccc2nc[nH]c2c1CO   0.0
COc1nc(/N=N/c2nsc(C(N)=O)n2)nc(O)c1C(C)C          55.6
C=Cc1n[nH]nc1O[C@@](C#N)(SC)[C@H](O)Cc1[nH]nnc1O  314.3

**C11H9N5O3 (±1.2 kJ/mol)**

isomer                                   relative enthalpy (kJ/mol)
O=[N+]([O-])c1cc(CO)cc(/C=N/c2ccncn2)n1  0.0
O=[N+]([O-])c1cc(CO)cc(/C=N\c2ccncn2)n1  21.8

**C7H11NO2S (±0.9 kJ/mol)**

isomer                     relative enthalpy (kJ/mol)
CS/C=C\[C@@H](C=O)NC(C)=O  0.0
CS/C=C/[C@@H](C=O)NC(C)=O  1.7

**C13H17N3O2S (±3 kJ/mol)**

isomer                                   relative enthalpy (kJ/mol)
CSC[C@@](C)(CC#N)c1ccn(C(C)=O)c1C(N)=O   0.0
O=C(Nc1ccccc1)N[C@@H]1CSCC[C@@H]1/C=N/O  102.4
CCOc1nc2ccc(OC3CCNCC3)nc2s1              44.8
CNc1ccc(Nc2cc(OC)cc(O)c2SC)[nH]1         114.2

**C2H6N6 (±1.5 kJ/mol)**

isomer         relative enthalpy (kJ/mol)
NCn1nnnc1N     0.0
NNc1n[nH]nc1N  58.8
NCNc1nn[nH]n1  13.5
Cn1nnc(NN)n1   96.6
NNc1[nH]nnc1N  83.1

**C11H18O (±0.9 kJ/mol)**

isomer                               relative enthalpy (kJ/mol)
C=C[C@@H](CC)C[C@@H](C=C)[C@H]1CO1   1.7
C=C[C@@H](CC)C[C@@H](C=C)[C@@H]1CO1  2.9
C=C[C@@H](CC)C[C@H](C=C)[C@H]1CO1    0.0
C=C[C@@H](CC)C[C@H](C=C)[C@@H]1CO1   1.9

**C6H9NO (±0.8 kJ/mol)**

isomer                   relative enthalpy (kJ/mol)
C=CN1C[C@@H]1[C@H]1CO1   8.1
C=CN1C[C@@H]1[C@@H]1CO1  0.0